Proton affinities (calculated, gas phase, 298.15 K, from a machine-learned potential, ±2 kJ/mol)

CC1NCCCCCO1:

ion formed        atom  proton affinity (kJ/mol)
CC1[NH2+]CCCCCO1  N     954

CC1OCCC1(C)C#N:

ion formed          atom  proton affinity (kJ/mol)
CC1OCCC1(C)C#[NH+]  N     815
CC1[OH+]CCC1(C)C#N  O     809

CC1SCC1CCO:

ion formed      atom  proton affinity (kJ/mol)
CC1[SH+]CC1CCO  S     874

CC1SCCCC1NN:

ion formed        atom  proton affinity (kJ/mol)
CC1SCCCC1[NH2+]N  N     945
CC1SCCCC1N[NH3+]  N     922
CC1[SH+]CCCC1NN   S     878